# Calculated bond dissociation enthalpies (isolated molecules, 298.15 K, some bonds left out, machine-learned potential, ±0.018 eV)

## NCC(=O)Br

| bond | radicals formed | bond dissociation enthalpy (eV) |
| --- | --- | --- |
| N-H | [NH]CC(=O)Br + hydrogen atom ([H]) | 4.434 |
| C-N | amino radical ([NH2]) + [CH2]C(=O)Br | 3.584 |
| C-H | N[CH]C(=O)Br + hydrogen atom ([H]) | 3.387 |
| C-Br | NC[C]=O + bromine atom ([Br]) | 3.023 |

## NCC(=O)C1CC1

| bond | radicals formed | bond dissociation enthalpy (eV) |
| --- | --- | --- |
| C-H | NCC(=O)C1[CH]C1 + hydrogen atom ([H]) | 4.748 |
| C-H | NCC(=O)[C]1CC1 + hydrogen atom ([H]) | 4.603 |
| N-H | [NH]CC(=O)C1CC1 + hydrogen atom ([H]) | 4.346 |
| C-C | NC[C]=O + [CH]1CC1 | 4.146 |
| C-N | amino radical ([NH2]) + [CH2]C(=O)C1CC1 | 3.506 |
| C-C | [CH2]N + O=[C]C1CC1 | 3.391 |
| C-H | N[CH]C(=O)C1CC1 + hydrogen atom ([H]) | 3.328 |